Calculated conformers of O=CCOC(=O)/C=C/O (isolated molecules, atoms numbered as in the SMILES, hydrogens last, ±0.004 eV)

conformer  shape                                                                                  energy above the lowest (eV)
1          O1-C2-C3-O4 1°; C2-C3-O4-C5 76°; C3-O4-C5-O6 5°; O4-C5-C7-C8 -179°; C7-C8-O9-H15 0°    0.000
2          O1-C2-C3-O4 1°; C2-C3-O4-C5 75°; C3-O4-C5-O6 6°; O4-C5-C7-C8 3°; C7-C8-O9-H15 0°       0.021
3          O1-C2-C3-O4 2°; C2-C3-O4-C5 76°; C3-O4-C5-O6 4°; O4-C5-C7-C8 -180°; C7-C8-O9-H15 179°  0.033
4          O1-C2-C3-O4 0°; C2-C3-O4-C5 180°; C3-O4-C5-O6 0°; O4-C5-C7-C8 180°; C7-C8-O9-H15 0°    0.061

15
O=CCOC(=O)/C=C/O conformer 1, 0.000 eV
O -1.44 -2.10 0.96
C -0.84 -1.75 1.94
C 0.42 -0.92 1.91
O 0.81 -0.59 0.60
C 0.06 0.40 0.03
O -0.78 1.01 0.64
C 0.46 0.61 -1.36
C -0.15 1.56 -2.07
O 0.08 1.87 -3.35
H -1.18 -2.02 2.96
H 1.23 -1.50 2.34
H 0.26 -0.03 2.52
H 1.23 -0.02 -1.78
H -0.93 2.17 -1.63
H 0.77 1.30 -3.70

15
O=CCOC(=O)/C=C/O conformer 2, 0.021 eV
O -0.41 -2.61 -0.17
C 0.61 -2.45 -0.78
C 1.16 -1.10 -1.18
O 0.35 -0.04 -0.72
C 0.47 0.20 0.62
O 1.28 -0.37 1.31
C -0.45 1.23 1.10
C -1.36 1.80 0.30
O -2.25 2.74 0.68
H 1.22 -3.31 -1.12
H 1.17 -1.03 -2.27
H 2.18 -1.02 -0.81
H -0.36 1.48 2.14
H -1.46 1.55 -0.74
H -2.13 2.93 1.62

15
O=CCOC(=O)/C=C/O conformer 3, 0.033 eV
O -0.71 1.70 -2.05
C 0.49 1.70 -2.14
C 1.42 1.36 -1.00
O 0.72 1.01 0.18
C 0.19 -0.24 0.15
O 0.36 -1.00 -0.77
C -0.57 -0.51 1.37
C -1.16 -1.70 1.50
O -1.88 -2.02 2.59
H 1.00 1.97 -3.08
H 2.01 2.24 -0.75
H 2.09 0.56 -1.32
H -0.65 0.26 2.13
H -1.07 -2.44 0.71
H -2.23 -2.91 2.49

15
O=CCOC(=O)/C=C/O conformer 4, 0.061 eV
O -1.46 -2.48 -2.00
C -2.23 -1.81 -1.34
C -1.83 -0.70 -0.42
O -0.43 -0.54 -0.43
C 0.03 0.44 0.38
O -0.71 1.13 1.05
C 1.48 0.53 0.31
C 2.11 1.45 1.04
O 3.44 1.66 1.09
H -3.32 -1.98 -1.38
H -2.20 -0.92 0.59
H -2.33 0.22 -0.74
H 2.01 -0.17 -0.33
H 1.56 2.14 1.67
H 3.88 1.03 0.51